Vibrations of NCc1ccc(C(F)F)[nH]1, C6H8F2N2 (calculated, isolated molecules, harmonic)

Frequencies (harmonic, cm-1): 29, 80, 106, 129, 200, 276, 302, 385, 437, 469, 584, 588, 633, 681, 712, 788, 804, 854, 867, 979, 1001, 1026, 1049, 1061, 1070, 1107, 1175, 1212, 1259, 1305, 1318, 1363, 1400, 1415, 1472, 1485, 1516, 1566, 1637, 1660, 3019, 3063, 3121, 3246, 3260, 3508, 3599, 3651
Zero-point energy: 373.6 kJ/mol
Entropy at 298.15 K (vibrations below 60 cm^-1 counted as 60): 404.5 J/(mol K)
Rotational constants (GHz): 2.340, 0.808, 0.683